Conformers of CN(C)c1ncccc1[S@@](C)=O, calculated (gas phase, atoms numbered as in the SMILES, hydrogens last, machine-learned potential, ±0.4 kJ/mol):

conformer: shape | energy above the lowest (kJ/mol)
1: C1-N2-C4-N5 12°; C8-C9-S10-C11 -110° | 0.0
2: C1-N2-C4-N5 130°; C8-C9-S10-C11 127° | 12.5